Calculated proton affinity by substituent (gas phase, 298.15 K, ±1.7 kJ/mol)

| substituent | molecule | product | proton affinity (kJ/mol) |
| --- | --- | --- | --- |
| H | CSCCO | CSCC[OH2+] | 814 |
| 4-(trifluoromethyl)phenyl | CSCC(O)c1ccc(C(F)(F)F)cc1 | CSCC([OH2+])c1ccc(C(F)(F)F)cc1 | 815 |
| ethyl | CCC(O)CSC | CCC([OH2+])CSC | 832 |
| 2-furyl | CSCC(O)c1ccco1 | CSCC([OH2+])c1ccco1 | 834 |
| trimethylsilyl | CSCC(O)[Si](C)(C)C | CSCC([OH2+])[Si](C)(C)C | 851 |